## Isomers (computed, gas phase, 298.15 K)

### C14H25N3O2S (±0.3 kcal/mol)

isomer	relative enthalpy (kcal/mol)
CN(C)C[C@H]1CC[C@H](CCO)O[C@H]1NCc1nccs1	2.3
CN(C)C[C@H]1CC[C@H](CCO)O[C@@H]1NCc1nccs1	1.3
CN(C)C[C@H]1CC[C@@H](CCO)O[C@@H]1NCc1nccs1	0.9
CN(C)C[C@H]1CC[C@@H](CCO)O[C@H]1NCc1nccs1	0.0

### C3H10N2OSi (±0.3 kcal/mol)

isomer	relative enthalpy (kcal/mol)
NCC(=O)NC[SiH3]	7.7
CNC(=O)[C@H](N)[SiH3]	6.6
NCC[SiH2]C(N)=O	0.0

### C7H9ClN2O3 (±0.6 kcal/mol)

isomer	relative enthalpy (kcal/mol)
ONCCOc1cc(O)cc(Cl)n1	52.8
CC(=O)Cc1onnc1[C@H](O)CCl	51.9
N#C[C@H]1CC[C@H](Cl)[C@H](OC(=O)O)N1	0.0

### C15H27FO4S (±0.3 kcal/mol)

isomer	relative enthalpy (kcal/mol)
CC[C@]12COCC[C@H]1[C@H](F)CC[C@](CCO)(S(C)(=O)=O)C2	3.2
CC[C@]12COCC[C@H]1[C@@H](F)CC[C@](CCO)(S(C)(=O)=O)C2	2.9
CC[C@]12COCC[C@H]1[C@@H](F)CC[C@@](CCO)(S(C)(=O)=O)C2	1.2
CC[C@]12COCC[C@H]1[C@H](F)CC[C@@](CCO)(S(C)(=O)=O)C2	0.0

### C11H11F (±0.2 kcal/mol)

isomer	relative enthalpy (kcal/mol)
C=C(C)c1cccc(/C=C/F)c1	0.7
C=C(C)c1cccc(/C=C\F)c1	0.0

### C8H12O4 (±0.5 kcal/mol)

isomer	relative enthalpy (kcal/mol)
C=C[C@H](OC/C=C/OC)C(=O)O	49.7
C=C[C@H](OC/C=C\CO)C(=O)O	44.4
C=C[C@H](O)OC/C=C\OC(C)=O	40.8
C=C[C@H](CO)OC/C=C/C(=O)O	38.3
C=C[C@H](OC)OC(=O)CC(C)=O	29.3
C=C[C@H](CC(C)=O)OC(=O)CO	22.1
C=C[C@H](OC(=O)CC)C(=O)OC	14.9
C=C[C@H](C)OC(=O)CCC(=O)O	0.0